Conformers (computed, isolated molecules, atoms numbered as in the SMILES, hydrogens last, machine-learned potential, ±0.004 eV)

CS(=O)(=O)C/N=C/CC1CC1:

conformer  shape                                                                      ΔE (eV)
1          C1-S2-C5-N6 59°; S2-C5-N6-C7 103°; N6-C7-C8-C9 118°; C7-C8-C9-C10 83°      0.000
2          C1-S2-C5-N6 -58°; S2-C5-N6-C7 -98°; N6-C7-C8-C9 127°; C7-C8-C9-C10 83°     0.005
3          C1-S2-C5-N6 -56°; S2-C5-N6-C7 -97°; N6-C7-C8-C9 -4°; C7-C8-C9-C10 -153°    0.008
4          C1-S2-C5-N6 -58°; S2-C5-N6-C7 -100°; N6-C7-C8-C9 123°; C7-C8-C9-C10 -152°  0.013
5          C1-S2-C5-N6 -58°; S2-C5-N6-C7 -105°; N6-C7-C8-C9 -116°; C7-C8-C9-C10 -37°  0.030

CS(=O)(=O)C/N=C\CC1CC1:

conformer  shape                                                                   ΔE (eV)
1          C1-S2-C5-N6 55°; S2-C5-N6-C7 94°; N6-C7-C8-C9 -147°; C7-C8-C9-C10 150°  0.000
2          C1-S2-C5-N6 57°; S2-C5-N6-C7 91°; N6-C7-C8-C9 -123°; C7-C8-C9-C10 -80°  0.007
3          C1-S2-C5-N6 58°; S2-C5-N6-C7 90°; N6-C7-C8-C9 147°; C7-C8-C9-C10 151°   0.021
4          C1-S2-C5-N6 56°; S2-C5-N6-C7 91°; N6-C7-C8-C9 113°; C7-C8-C9-C10 -159°  0.044

CS(=O)(=O)C/N=C/CCN:

conformer  shape                                                                                                                         ΔE (eV)
1          C1-S2-C5-N6 -56°; S2-C5-N6-C7 -95°; N6-C7-C8-C9 -113°; C7-C8-C9-N10 62°; C8-C9-N10-H21 -71°; hydrogen bond N10-H···O4 2.24 Å  0.000
2          C1-S2-C5-N6 61°; S2-C5-N6-C7 92°; N6-C7-C8-C9 91°; C7-C8-C9-N10 56°; C8-C9-N10-H21 -79°                                       0.046
3          C1-S2-C5-N6 53°; S2-C5-N6-C7 85°; N6-C7-C8-C9 -7°; C7-C8-C9-N10 66°; C8-C9-N10-H21 -77°                                       0.070
4          C1-S2-C5-N6 60°; S2-C5-N6-C7 92°; N6-C7-C8-C9 82°; C7-C8-C9-N10 56°; C8-C9-N10-H21 -65°                                       0.084
5          C1-S2-C5-N6 -57°; S2-C5-N6-C7 -103°; N6-C7-C8-C9 129°; C7-C8-C9-N10 64°; C8-C9-N10-H21 68°                                    0.105

CS(=O)(=O)C/N=C\CCN:

conformer  shape                                                                                                                       ΔE (eV)
1          C1-S2-C5-N6 48°; S2-C5-N6-C7 91°; N6-C7-C8-C9 -138°; C7-C8-C9-N10 53°; C8-C9-N10-H21 174°; hydrogen bond N10-H···O4 2.22 Å  0.000
2          C1-S2-C5-N6 55°; S2-C5-N6-C7 95°; N6-C7-C8-C9 -137°; C7-C8-C9-N10 60°; C8-C9-N10-H21 46°                                    0.050
3          C1-S2-C5-N6 57°; S2-C5-N6-C7 90°; N6-C7-C8-C9 -127°; C7-C8-C9-N10 -65°; C8-C9-N10-H21 168°                                  0.061
4          C1-S2-C5-N6 -56°; S2-C5-N6-C7 -90°; N6-C7-C8-C9 124°; C7-C8-C9-N10 180°; C8-C9-N10-H21 70°                                  0.064
5          C1-S2-C5-N6 57°; S2-C5-N6-C7 89°; N6-C7-C8-C9 -123°; C7-C8-C9-N10 179°; C8-C9-N10-H21 54°                                   0.078